## Geometry (computed, gas phase, Å, at the energy minimum)

26
C11H12O2S
C 0.16 -3.89 -1.22
C 0.22 -3.63 -2.58
O -0.47 -0.87 1.50
H 1.96 -0.01 -0.27
S 0.49 4.11 1.58
C -1.01 4.61 2.44
O -0.87 1.88 1.84
H 0.22 -4.91 -0.86
H 0.17 -2.11 -4.09
H -1.00 0.26 -0.13
H 0.33 -4.44 -3.29
C -0.19 -0.38 0.20
H -1.88 4.40 1.82
H -0.92 5.67 2.62
C 0.02 -2.85 -0.31
C 1.09 0.44 0.20
H -0.04 -3.05 0.75
C -0.01 -1.28 -2.13
C -0.07 -1.54 -0.76
H -1.09 4.07 3.38
H -0.09 -0.26 -2.48
H -0.73 -0.09 2.00
C 0.13 -2.32 -3.04
C 0.15 2.39 1.42
H 2.19 2.17 0.66
C 1.24 1.66 0.73

Structure: CSC(=O)/C=C\[C@H](O)c1ccccc1

25
C10H11NO2S
C 1.26 0.11 1.05
C -1.00 0.94 -1.53
H -1.95 1.00 0.41
H 1.21 1.03 1.62
H 1.88 -3.18 3.73
H 0.97 -0.88 -0.76
C -2.09 0.86 -0.65
H 1.05 1.38 -1.87
O 0.40 2.37 -0.16
H 3.03 -2.45 4.90
N -3.59 0.40 -2.48
S 2.19 -0.82 3.42
C 0.39 1.23 -1.00
H -4.20 0.53 -0.52
H 3.54 -2.79 3.22
H -2.75 0.32 -4.35
C -2.54 0.48 -3.30
C -1.24 0.74 -2.88
C 0.90 0.06 -0.23
O 1.86 -2.20 1.21
C 2.71 -2.48 3.86
C 1.76 -1.11 1.73
H 0.00 3.10 -0.64
C -3.34 0.59 -1.18
H -0.44 0.80 -3.60

Structure: CSC(=O)/C=C/[C@H](O)c1ccncc1

16
C5H7BrO2S
C -0.79 -0.52 1.13
H 2.25 -1.00 0.12
H -0.46 1.70 -1.06
H 0.11 1.83 -2.74
H -0.61 0.31 -2.17
C 0.46 -0.14 0.87
O 0.58 -1.78 -0.84
C 0.00 1.16 -1.89
H 0.94 0.62 1.45
H 1.06 -2.02 -1.64
Br -0.81 1.47 3.28
C 1.26 -0.70 -0.26
C -1.63 0.04 2.20
O -2.74 -0.30 2.45
S 1.66 0.62 -1.45
H -1.28 -1.29 0.55

Structure: CS[C@H](O)/C=C/C(=O)Br

28
C9H16O2S
H -1.51 -2.54 2.39
H 1.53 -0.35 2.02
S -0.81 3.33 -2.44
C -0.30 3.03 -0.71
C -0.84 -2.84 1.59
C -0.17 0.70 0.16
H 0.88 1.71 -2.99
C 0.03 -1.68 1.13
C 0.87 -1.17 2.31
H -0.75 3.87 -0.18
H -1.45 -3.22 0.77
C -0.85 -0.54 0.63
O 1.09 3.01 -0.55
H -0.31 1.96 -4.28
C -0.18 1.83 -3.21
H -1.97 1.70 -0.18
H -0.20 -3.65 1.95
O -2.06 -0.64 0.60
C -0.89 1.76 -0.21
H 0.24 -0.83 3.13
H 1.50 -1.98 2.69
C 0.95 -2.13 -0.00
H 1.44 3.78 -1.01
H 1.58 -2.95 0.35
H 0.37 -2.49 -0.85
H -0.73 0.96 -2.88
H 0.91 0.74 0.15
H 1.61 -1.33 -0.35

Structure: CS[C@H](O)/C=C/C(=O)C(C)(C)C

28
C9H16O2S
H -1.86 -3.02 -0.91
C 0.34 2.48 0.95
C -1.56 -2.02 -0.60
H -0.02 -4.00 0.55
H -2.14 -1.74 0.27
H -0.93 1.54 2.46
H -0.30 -2.75 1.75
H 0.52 -1.80 -2.39
C -0.03 4.53 -0.83
S -0.79 2.94 -0.42
C -0.32 1.29 1.60
H -1.79 -1.33 -1.41
H 1.78 -2.48 -1.38
H 1.03 4.38 -1.03
H 0.39 -3.48 -1.83
C 0.39 -0.62 0.08
C -0.05 -2.03 -0.31
C -0.30 -0.01 1.24
C 0.71 -2.47 -1.55
H -0.90 -0.68 1.84
O 1.66 2.33 0.58
C 0.26 -2.99 0.84
H -0.16 5.24 -0.02
H -0.53 4.90 -1.72
O 1.26 -0.05 -0.56
H 0.31 3.31 1.66
H 1.32 -2.98 1.09
H 1.71 1.52 0.05

Structure: CS[C@H](O)/C=C\C(=O)C(C)(C)C

18
C6H8O3S
C -0.32 -0.82 -3.28
H -1.86 -0.14 0.49
H 0.23 2.17 0.45
C -0.24 -0.69 -0.73
H -0.97 -0.69 -4.16
S -0.04 1.06 2.58
H 1.76 1.46 1.04
H 0.78 -1.01 -0.81
C -1.02 -0.52 -1.96
O 1.14 -1.15 1.58
H 1.61 -1.10 2.42
O 0.84 -1.15 -3.35
O -2.18 -0.16 -2.02
C -0.12 -0.57 1.77
C -0.82 -0.46 0.46
C 0.85 1.99 1.32
H -0.74 -1.16 2.45
H 1.12 2.94 1.78

Structure: CS[C@H](O)/C=C/C(=O)C=O